A distorted molecule, calculated positions (Å), displacements from the relaxed shape (Å), forces (eV/Å, ±0.009) and work on the way back, half of force times distance (eV). Atoms in the order of the SMILES, hydrogens last

**C=CO[C@H]([SiH3])/C=C\CC(C)=O**

25
positions, displacements, forces, work
C -2.507 1.122 -0.939 -0.184 0.020 0.004 16.712 4.918 1.279 1.486
C -1.440 2.024 -1.446 0.129 -0.034 0.036 -20.493 -2.139 -3.231 1.344
O -0.319 2.097 -1.238 -0.069 -0.211 0.021 11.153 6.016 -1.423 1.034
C 0.527 1.407 -0.532 0.093 0.005 -0.146 -1.109 -3.381 5.796 0.483
Si 2.057 2.326 0.096 0.002 0.042 0.049 0.291 -2.737 -4.465 0.167
C 0.704 0.111 -1.244 -0.010 0.009 -0.167 0.180 -4.130 20.778 1.754
C 0.965 -1.131 -0.537 -0.019 -0.064 -0.047 -1.394 5.951 -2.623 0.116
C 0.937 -1.304 0.860 -0.013 -0.002 -0.140 0.412 0.113 6.052 0.426
C -0.528 -1.627 1.447 -0.052 -0.002 0.035 1.228 -1.172 -2.713 0.078
C -0.936 -3.121 1.129 0.021 -0.095 -0.018 -2.862 2.729 5.091 0.205
O -1.260 -0.751 1.823 -0.067 0.023 -0.069 0.175 -0.517 0.430 0.027
H -3.340 1.058 -1.194 0.023 -0.004 0.032 -12.813 -0.163 -4.330 0.216
H -2.107 0.471 -0.299 -0.145 0.091 -0.072 0.895 -2.887 2.589 0.289
H -2.006 2.791 -2.197 -0.041 0.014 -0.011 2.204 -1.255 1.473 0.062
H -0.189 1.255 0.579 -0.036 0.005 0.054 2.203 -0.232 -2.447 0.106
H 1.865 3.420 0.778 0.095 -0.162 0.094 -1.076 4.036 2.072 0.281
H 2.910 2.480 -1.118 0.075 -0.001 0.070 -0.051 0.316 0.254 -0.007
H 2.723 1.486 0.942 -0.093 0.059 -0.037 1.143 -1.799 1.542 0.135
H 0.791 0.063 -2.076 0.040 -0.106 0.084 1.612 -0.406 -18.044 0.704
H 1.219 -1.991 -0.997 0.012 -0.072 0.122 0.539 -2.352 -2.443 0.061
H 1.146 -0.297 1.428 -0.120 0.122 -0.124 0.274 -2.116 -0.854 0.093
H 1.645 -2.241 1.218 0.036 -0.110 -0.040 -1.518 2.603 -0.759 0.155
H -2.097 -3.037 1.304 -0.077 0.065 -0.050 2.194 -0.982 -0.146 0.113
H -0.380 -3.780 1.836 0.026 -0.059 0.053 -0.755 0.297 -0.563 0.033
H -0.758 -3.348 0.167 -0.003 -0.046 0.054 0.859 -0.711 -3.315 0.074

Sum of the work: 9.437 eV. Energy above the relaxed shape: 8.719 eV